## Heats of reaction (calculated, isolated molecules, 298.15 K, ±2 to 4 kJ/mol)

reaction: reaction enthalpy (kJ/mol) | Gibbs energy of reaction (kJ/mol)
CC(=O)OC1CC1C1CCC1 + ClCl = CC(=O)OC1CC1C1(Cl)CCC1 + Cl: -139.8 | -134.2
COC(=O)CC(=O)NC[N+](=O)[O-] + C = CCC(=O)OC + O=CNC[N+](=O)[O-]: 41.2 | 27.8
O=C(Nc1ccc(Cl)cc1)NC1CCC1 + ClCl = O=C(Nc1ccc(Cl)cc1Cl)NC1CCC1 + Cl: -126.1 | -123.1
COC(=O)NC(=S)NN(C)C + ClCl = COC(=O)NC(=S)NN(C)CCl + Cl: -114.8 | -113.8
Clc1cc(-c2ccccc2)n[nH]1 + ClCl = Clc1cc(-c2ccccc2Cl)n[nH]1 + Cl: -114.8 | -111.8
O=S(=O)(c1ccccc1)C1CSc2cnccc21 + ClCl = O=S(=O)(c1ccc(Cl)cc1)C1CSc2cnccc21 + Cl: -120.8 | -117.8
C(#CC1CC2CCCCC2C1)c1ccsn1 + ClCl = ClC1CCC2CC(C#Cc3ccsn3)CC2C1 + Cl: -134.4 | -131.4
CC(N)S(C)=O + C = CC + CS(=O)CN: 26.5 | 22.6
COc1coc(C(N)=O)n1 + O[N+](=O)[O-] = COc1nc(C(N)=O)oc1[N+](=O)[O-] + O: -89.7 | -85.3
CSCNc1cccc(C(C)(C)C)c1 + O[N+](=O)[O-] = CSCNc1cc([N+](=O)[O-])cc(C(C)(C)C)c1 + O: -134.8 | -128.5
C#CCNS(=O)(=O)CC(F)(F)F + ClCl = C#CCNS(=O)(=O)C(Cl)C(F)(F)F + Cl: -82.9 | -80.2